Deprotonation enthalpies of CS(=O)(=O)C=CC(=O)O (calculated, isolated molecules, 298.15 K, ±2 kJ/mol):

ion formed: atom, deprotonation enthalpy (kJ/mol)
CS(=O)(=O)C=CC(=O)[O-]: O, 1379
[CH2-]S(=O)(=O)C=CC(=O)O: C, 1455